**Conformers, calculated (isolated molecules, atoms numbered as in the SMILES, hydrogens last, from a machine-learned potential, ±0.4 kJ/mol)**

**O=C(CC(=O)N[C@@H]1CCON1)Nc1ccc2ncsc2c1**

{"conformer": "1", "shape": "O1-C2-C3-C4 -145°; C2-C3-C4-O5 -51°; C3-C4-N6-C7 179°; C4-N6-C7-C8 -114°; O1-C2-N12-C13 1°; hydrogen bond N12-H···O5 1.90 Å", "relative_energy_kj_per_mol": 0.0}
{"conformer": "2", "shape": "O1-C2-C3-C4 -147°; C2-C3-C4-O5 -49°; C3-C4-N6-C7 177°; C4-N6-C7-C8 -108°; O1-C2-N12-C13 1°; hydrogen bond N12-H···O5 1.90 Å", "relative_energy_kj_per_mol": 0.2}
{"conformer": "3", "shape": "O1-C2-C3-C4 -146°; C2-C3-C4-O5 -50°; C3-C4-N6-C7 -178°; C4-N6-C7-C8 -149°; O1-C2-N12-C13 2°; hydrogen bond N12-H···O5 1.90 Å", "relative_energy_kj_per_mol": 3.6}
{"conformer": "4", "shape": "O1-C2-C3-C4 144°; C2-C3-C4-O5 54°; C3-C4-N6-C7 179°; C4-N6-C7-C8 -104°; O1-C2-N12-C13 -3°; hydrogen bond N12-H···O5 1.91 Å", "relative_energy_kj_per_mol": 3.6}
{"conformer": "5", "shape": "O1-C2-C3-C4 -146°; C2-C3-C4-O5 -48°; C3-C4-N6-C7 177°; C4-N6-C7-C8 -109°; O1-C2-N12-C13 1°; hydrogen bond N12-H···O5 1.89 Å", "relative_energy_kj_per_mol": 4.1}

**C[P@@](CCl)c1ccc(/C(COC=O)=C(/B(O)O)C2CCCC2)nc1**

{"conformer": "1", "shape": "C1-P2-C3-Cl4 51°; C1-P2-C5-C6 -13°; C7-C8-C9-C10 -127°; C8-C9-C10-O11 70°; C9-C10-O11-C12 -169°", "relative_energy_kj_per_mol": 0.0}
{"conformer": "2", "shape": "C1-P2-C3-Cl4 175°; C1-P2-C5-C6 162°; C7-C8-C9-C10 124°; C8-C9-C10-O11 -86°; C9-C10-O11-C12 164°", "relative_energy_kj_per_mol": 7.2}
{"conformer": "3", "shape": "C1-P2-C3-Cl4 175°; C1-P2-C5-C6 -36°; C7-C8-C9-C10 -124°; C8-C9-C10-O11 74°; C9-C10-O11-C12 85°", "relative_energy_kj_per_mol": 8.3}
{"conformer": "4", "shape": "C1-P2-C3-Cl4 -71°; C1-P2-C5-C6 142°; C7-C8-C9-C10 54°; C8-C9-C10-O11 56°; C9-C10-O11-C12 -173°", "relative_energy_kj_per_mol": 19.0}
{"conformer": "5", "shape": "C1-P2-C3-Cl4 50°; C1-P2-C5-C6 162°; C7-C8-C9-C10 122°; C8-C9-C10-O11 -61°; C9-C10-O11-C12 -79°", "relative_energy_kj_per_mol": 24.9}

**O=C[C@@H]1C[C@@H](Cc2ccccc2)OC1=O**

{"conformer": "1", "shape": "O1-C2-C3-C4 -10°; C4-C5-C6-C7 52°; C5-C6-C7-C8 79°", "relative_energy_kj_per_mol": 0.0}
{"conformer": "2", "shape": "O1-C2-C3-C4 -2°; C4-C5-C6-C7 52°; C5-C6-C7-C8 75°", "relative_energy_kj_per_mol": 5.4}
{"conformer": "3", "shape": "O1-C2-C3-C4 -2°; C4-C5-C6-C7 -64°; C5-C6-C7-C8 -74°", "relative_energy_kj_per_mol": 6.8}

**O=C[C@@H]1C[C@H](Cc2ccccc2)OC1=O**

{"conformer": "1", "shape": "O1-C2-C3-C4 -27°; C4-C5-C6-C7 -51°; C5-C6-C7-C8 105°", "relative_energy_kj_per_mol": 0.0}
{"conformer": "2", "shape": "O1-C2-C3-C4 -5°; C4-C5-C6-C7 69°; C5-C6-C7-C8 -101°", "relative_energy_kj_per_mol": 1.6}
{"conformer": "3", "shape": "O1-C2-C3-C4 -9°; C4-C5-C6-C7 66°; C5-C6-C7-C8 78°", "relative_energy_kj_per_mol": 4.5}
{"conformer": "4", "shape": "O1-C2-C3-C4 -11°; C4-C5-C6-C7 -54°; C5-C6-C7-C8 -77°", "relative_energy_kj_per_mol": 5.2}

**O=C1N[C@@H](Cl)[C@@H]1Cc1ccccc1**

{"conformer": "1", "shape": "C4-C6-C7-C8 -43°; C6-C7-C8-C9 100°", "relative_energy_kj_per_mol": 0.0}
{"conformer": "2", "shape": "C4-C6-C7-C8 72°; C6-C7-C8-C9 -102°", "relative_energy_kj_per_mol": 4.7}
{"conformer": "3", "shape": "C4-C6-C7-C8 179°; C6-C7-C8-C9 77°", "relative_energy_kj_per_mol": 8.0}

**O=C1N[C@@H](Cl)[C@H]1Cc1ccccc1**

{"conformer": "1", "shape": "C4-C6-C7-C8 -82°; C6-C7-C8-C9 109°", "relative_energy_kj_per_mol": 0.0}
{"conformer": "2", "shape": "C4-C6-C7-C8 -170°; C6-C7-C8-C9 -61°", "relative_energy_kj_per_mol": 1.4}
{"conformer": "3", "shape": "C4-C6-C7-C8 66°; C6-C7-C8-C9 67°", "relative_energy_kj_per_mol": 8.6}